Enthalpies of isomers, computed (gas phase, 298.15 K, ±0.9 kJ/mol)

**C18H18F2N2O2**

isomer: enthalpy above the lowest of these (kJ/mol)
- O=C[C@@H]1CCCC[C@H]1C(=O)Cc1cc(C(F)F)cc2nccnc12: 0
- O=C[C@@H]1CCCC[C@@H]1C(=O)Cc1cc(C(F)F)cc2nccnc12: 6

**C18H21N3**

- C=Cc1ccnc2cccc(/C=N\C[C@@H]3CCCNC3)c12: 14
- C=Cc1ccnc2cccc(/C=N/C[C@@H]3CCCNC3)c12: 0

**C4H8N4**

- CN(C)/C=C/N=[N+]=[N-]: 0
- CN(C)/C=C\N=[N+]=[N-]: 6

**C15H22N4O3**

- N#C[C@@]1([C@@H](O)[C@@H]2OCCc3cn[nH]c32)CCCCC[C@H]1NO: 2
- N#C[C@@]1([C@@H](O)[C@H]2OCCc3cn[nH]c32)CCCCC[C@@H]1NO: 9
- N#C[C@@]1([C@H](O)[C@@H]2OCCc3cn[nH]c32)CCCCC[C@@H]1NO: 17
- N#C[C@@]1([C@@H](O)[C@H]2OCCc3cn[nH]c32)CCCCC[C@H]1NO: 0

**C6H14OSi**

- OCC[C@@H]1CC[C@@H]1[SiH3]: 5
- OCC[C@@H]1CC[C@H]1[SiH3]: 0

**C6H10O2S**

- C=C[C@@H](O)S/C=C/OC: 0
- C=C[C@@H](O)S/C=C\OC: 4

**C6H7FO**

- CC#C/C=C(/O)CF: 11
- CC#C/C=C(\O)CF: 0

**C10H12O2**

- C=C/C=C(\COC)C(=O)C#CC: 0
- C=C/C=C(/COC)C(=O)C#CC: 11